Electron affinities of radicals, calculated (gas phase, 298.15 K, ±3 kJ/mol)

{"radical": "CN(Cc1cncnc1)c1nsc(SC2CC(CN)C2(C)[N]N)n1", "anion": "CN(Cc1cncnc1)c1nsc(SC2CC(CN)C2(C)[N-]N)n1", "electron_affinity_kj_per_mol": 97}
{"radical": "CN(Cc1cncnc1)c1nsc(SC2CC(CN)C2(C)N[NH])n1", "anion": "CN(Cc1cncnc1)c1nsc(SC2CC(CN)C2(C)N[NH-])n1", "electron_affinity_kj_per_mol": 100}
{"radical": "CN(Cc1cncnc1)c1nsc(SC2CC(C[NH])C2(C)NN)n1", "anion": "CN(Cc1cncnc1)c1nsc(SC2CC(C[NH-])C2(C)NN)n1", "electron_affinity_kj_per_mol": 166}
{"radical": "CN(Cc1nn[nH]n1)C(=O)Oc1cccc2c1[N]COC2", "anion": "CN(Cc1nn[nH]n1)C(=O)Oc1cccc2c1[N-]COC2", "electron_affinity_kj_per_mol": 210}
{"radical": "CN(N)c1ccccc1C(O)(OC(F)(F)F)C([O])=O", "anion": "CN(N)c1ccccc1C(O)(OC(F)(F)F)C(=O)[O-]", "electron_affinity_kj_per_mol": 350}